Conformers (calculated, gas phase, atoms numbered as in the SMILES, hydrogens last, from a machine-learned potential, ±0.4 kJ/mol)

COc1nnn([C@H](C(C)=O)[C@H](C)c2nc[nH]n2)c1C=O:

conformer	shape	energy above the lowest (kJ/mol)
1	C1-O2-C3-N4 2°; N5-N6-C7-C8 -122°; N6-C7-C8-C9 -155°; N6-C7-C11-C12 -41°; C7-C11-C13-N14 -145°	0.0
2	C1-O2-C3-N4 1°; N5-N6-C7-C8 60°; N6-C7-C8-C9 50°; N6-C7-C11-C12 -51°; C7-C11-C13-N14 32°	0.9
3	C1-O2-C3-N4 0°; N5-N6-C7-C8 85°; N6-C7-C8-C9 -42°; N6-C7-C11-C12 -65°; C7-C11-C13-N14 -90°	7.1
4	C1-O2-C3-N4 0°; N5-N6-C7-C8 -129°; N6-C7-C8-C9 -154°; N6-C7-C11-C12 62°; C7-C11-C13-N14 96°	12.7
5	C1-O2-C3-N4 -1°; N5-N6-C7-C8 103°; N6-C7-C8-C9 170°; N6-C7-C11-C12 -155°; C7-C11-C13-N14 -142°	13.8

N[C@H]1C[C@@H]2[C@H](CCN2B(O)O)NCO1:

conformer	shape	energy above the lowest (kJ/mol)
1	H15-N1-C2-C3 -176°; C7-N8-B9-O10 -12°; N8-B9-O10-H26 179°; N8-B9-O11-H27 -2°	0.0
2	H15-N1-C2-C3 -177°; C7-N8-B9-O10 -12°; N8-B9-O10-H26 179°; N8-B9-O11-H27 -2°	14.0
3	H15-N1-C2-C3 61°; C7-N8-B9-O10 -11°; N8-B9-O10-H26 179°; N8-B9-O11-H27 -5°	14.9
4	H15-N1-C2-C3 -58°; C7-N8-B9-O10 -8°; N8-B9-O10-H26 180°; N8-B9-O11-H27 179°	16.2
5	H15-N1-C2-C3 -174°; C7-N8-B9-O10 -10°; N8-B9-O10-H26 178°; N8-B9-O11-H27 178°	17.1

N[C@H]1C[C@@H]2[C@@H](CCN2B(O)O)NCO1:

conformer	shape	energy above the lowest (kJ/mol)
1	H15-N1-C2-C3 -59°; C7-N8-B9-O10 175°; N8-B9-O10-H26 179°; N8-B9-O11-H27 0°	0.0
2	H15-N1-C2-C3 -177°; C7-N8-B9-O10 -5°; N8-B9-O10-H26 -179°; N8-B9-O11-H27 2°	9.3
3	H15-N1-C2-C3 -58°; C7-N8-B9-O10 174°; N8-B9-O10-H26 180°; N8-B9-O11-H27 0°	10.2
4	H15-N1-C2-C3 54°; C7-N8-B9-O10 -6°; N8-B9-O10-H26 180°; N8-B9-O11-H27 -4°	19.5
5	H15-N1-C2-C3 -65°; C7-N8-B9-O10 176°; N8-B9-O10-H26 -178°; N8-B9-O11-H27 180°	32.3